Bonds broken and formed (computed, gas phase, 298.15 K, bond dissociation enthalpies in kcal/mol, ±0.5 kcal/mol):

CC(CN)CCO + bromine, BrBr → NBr + CC(CBr)CCO: ΔH 10.4 kcal/mol
  broken: N-C in CC(CN)CCO 88.6, Br-Br in bromine, BrBr 46.0
  formed: N-Br in NBr 52.1, C-Br in CC(CBr)CCO 72.1

CS(=O)CCC#N + methane, C → acetonitrile, CC#N + CCS(C)=O: ΔH 0.1 kcal/mol
  broken: C-C in CS(=O)CCC#N 118.0, C-H in methane, C 104.7
  formed: C-C in acetonitrile, CC#N 122.3, C-H in CCS(C)=O 100.3

FC(F)c1nnc[nH]1 + chlorine, ClCl → FC(F)(Cl)c1nnc[nH]1 + hydrogen chloride, Cl: ΔH -25.4 kcal/mol
  broken: C-H in FC(F)c1nnc[nH]1 98.8, Cl-Cl in chlorine, ClCl 57.8
  formed: C-Cl in FC(F)(Cl)c1nnc[nH]1 79.0, H-Cl in hydrogen chloride, Cl 103.0